Computed bonds broken and formed (isolated molecules, 298.15 K, bond dissociation enthalpies in kJ/mol, ±3 kJ/mol):

CC(=O)OC1C(=O)OCC1Cc1ccccc1 + [H][H] -> C + O=COC1C(=O)OCC1Cc1ccccc1: ΔH -20 kJ/mol
  broken: C-C in CC(=O)OC1C(=O)OCC1Cc1ccccc1 402, H-H in [H][H] 435
  formed: C-H in C 438, C-H in O=COC1C(=O)OCC1Cc1ccccc1 419